# Computed conformers (isolated molecules, atoms numbered as in the SMILES, hydrogens last, ±0.1 kcal/mol)

## CC(=O)/N=C/[SiH3]

conformer	shape	relative energy (kcal/mol)
1	C1-C2-N4-C5 -133°	0.00
2	C1-C2-N4-C5 179°	1.66

## CC(=O)/N=C/c1ccc(C(F)(F)F)cc1

conformer	shape	relative energy (kcal/mol)
1	C1-C2-N4-C5 139°; N4-C5-C6-C7 1°; C8-C9-C10-F11 -20°	0.00
2	C1-C2-N4-C5 -179°; N4-C5-C6-C7 -180°; C8-C9-C10-F11 -89°	0.84

## CC(=O)/N=C/c1ccccc1

conformer	shape	relative energy (kcal/mol)
1	C1-C2-N4-C5 140°; N4-C5-C6-C7 180°	0.00
2	C1-C2-N4-C5 180°; N4-C5-C6-C7 0°	0.83

## CC(=O)/N=C\c1ccco1

conformer	shape	relative energy (kcal/mol)
1	C1-C2-N4-C5 98°; N4-C5-C6-C7 12°	0.00
2	C1-C2-N4-C5 98°; N4-C5-C6-C7 177°	0.42

## CC(=O)N/C=N/C(=O)CC(N)=O

conformer	shape	relative energy (kcal/mol)
1	C1-C2-N4-C5 180°; C2-N4-C5-N6 -177°; C5-N6-C7-O8 33°; N6-C7-C9-C10 167°; C7-C9-C10-N11 24°; hydrogen bond N11-H···O8 1.96 Å	0.00
2	C1-C2-N4-C5 1°; C2-N4-C5-N6 177°; C5-N6-C7-O8 -26°; N6-C7-C9-C10 -164°; C7-C9-C10-N11 -25°; hydrogen bond N11-H···O8 1.97 Å	0.68
3	C1-C2-N4-C5 0°; C2-N4-C5-N6 180°; C5-N6-C7-O8 -8°; N6-C7-C9-C10 178°; C7-C9-C10-N11 9°; hydrogen bond N11-H···O8 1.96 Å	0.85
4	C1-C2-N4-C5 -1°; C2-N4-C5-N6 -175°; C5-N6-C7-O8 49°; N6-C7-C9-C10 68°; C7-C9-C10-N11 -161°	2.32

## CC(=O)N/C=N\C(=O)CC(N)=O

conformer	shape	relative energy (kcal/mol)
1	C1-C2-N4-C5 180°; C2-N4-C5-N6 -179°; C5-N6-C7-O8 -5°; N6-C7-C9-C10 64°; C7-C9-C10-N11 -54°; hydrogen bond N4-H···O8 1.86 Å; hydrogen bond N11-H···N6 2.11 Å	0.00
2	C1-C2-N4-C5 179°; C2-N4-C5-N6 180°; C5-N6-C7-O8 -118°; N6-C7-C9-C10 -125°; C7-C9-C10-N11 -105°; hydrogen bond N4-H···O12 1.85 Å	0.46
3	C1-C2-N4-C5 -178°; C2-N4-C5-N6 -179°; C5-N6-C7-O8 -2°; N6-C7-C9-C10 -160°; C7-C9-C10-N11 -29°; hydrogen bond N4-H···O8 1.87 Å; hydrogen bond N11-H···O8 1.97 Å	0.76
4	C1-C2-N4-C5 176°; C2-N4-C5-N6 -179°; C5-N6-C7-O8 -77°; N6-C7-C9-C10 -102°; C7-C9-C10-N11 -167°; hydrogen bond N4-H···O12 1.95 Å	1.16
5	C1-C2-N4-C5 180°; C2-N4-C5-N6 174°; C5-N6-C7-O8 25°; N6-C7-C9-C10 66°; C7-C9-C10-N11 -142°; hydrogen bond N4-H···O8 1.95 Å	2.43